Electron affinities of radicals (computed, gas phase, 298.15 K, ±2 kJ/mol)

radical	anion	electron affinity (kJ/mol)
CN(C)CC=CC[O]	CN(C)CC=CC[O-]	196
COC(=O)C=CCC[NH]	COC(=O)C=CCC[NH-]	107
COC(=O)[CH]C=CBr	COC(=O)[CH-]C=CBr	198
COC(=O)[CH]C=CC#N	COC(=O)[CH-]C=CC#N	250
COC(=O)[CH]C=CC=O	COC(=O)[CH-]C=CC=O	263
COC(=O)[CH]C=CCN	COC(=O)[CH-]C=CCN	178
COC(=O)CC=CC[NH]	COC(=O)CC=CC[NH-]	98
COC(=O)[CH]C=CCO	COC(=O)[CH-]C=CCO	190
COC(=O)CC=CC[O]	COC(=O)CC=CC[O-]	216